A relaxed molecule, calculated positions (Å). Atoms in the order of the SMILES, hydrogens last

O1: at (-1.118, 2.838, 1.315)
B2: at (-0.410, 1.820, 0.736)
O3: at (0.316, 1.967, -0.414)
C4: at (-0.450, 0.465, 1.494)
C5: at (0.055, -0.700, 1.069)
Cl6: at (-0.045, -2.085, 2.132)
C7: at (0.746, -0.958, -0.221)
C8: at (-0.026, -0.882, -1.507)
C9: at (0.465, -2.206, -1.004)
H10: at (-1.076, 3.679, 0.859)
H11: at (0.283, 2.846, -0.793)
H12: at (-0.913, 0.469, 2.473)
H13: at (1.760, -0.584, -0.254)
H14: at (-1.084, -0.679, -1.427)
H15: at (0.464, -0.428, -2.355)
H16: at (1.297, -2.674, -1.509)
H17: at (-0.263, -2.889, -0.594)

Bonds of each atom but hydrogen, with their lengths:
O1: B2 1.369, H10 0.958
B2: O1 1.369, O3 1.368, C4 1.553
O3: B2 1.368, H11 0.958
C4: B2 1.553, C5 1.339, H12 1.083
C5: C4 1.339, Cl6 1.749, C7 1.486
Cl6: C5 1.749
C7: C5 1.486, C8 1.502, C9 1.500, H13 1.081
C8: C7 1.502, C9 1.499, H14 1.080, H15 1.079
C9: C7 1.500, C8 1.499, H16 1.080, H17 1.079

Double bond: C4=C5

SMILES: OB(O)/C=C(/Cl)C1CC1